Computed conformers of COC/C=C(\C(C)=O)C1CC1 (gas phase, atoms numbered as in the SMILES, hydrogens last, ±0.4 kJ/mol)

| conformer | shape | ΔE (kJ/mol) |
| --- | --- | --- |
| 1 | C1-O2-C3-C4 -179°; O2-C3-C4-C5 -179°; C4-C5-C6-C7 -178°; C4-C5-C9-C10 -98° | 0.0 |
| 2 | C1-O2-C3-C4 -75°; O2-C3-C4-C5 166°; C4-C5-C6-C7 -164°; C4-C5-C9-C10 -103° | 4.4 |
| 3 | C1-O2-C3-C4 75°; O2-C3-C4-C5 -165°; C4-C5-C6-C7 166°; C4-C5-C9-C10 -96° | 4.5 |